**Reaction enthalpies from bond strengths (calculated, gas phase, 298.15 K, bond dissociation enthalpies in kJ/mol, ±2 kJ/mol)**

C#CCN(C)C(=O)C[N+](=O)[O-] + C → C#CCN(C)C + O=CC[N+](=O)[O-]; broken N-C in C#CCN(C)C(=O)C[N+](=O)[O-] 389.9, C-H in C 438.0; formed N-C in C#CCN(C)C 337.4, C-H in O=CC[N+](=O)[O-] 378.5; ΔH 827.9 - 715.9 = 112.0 kJ/mol